Bonds broken and formed (computed, isolated molecules, 298.15 K, bond dissociation enthalpies in kJ/mol, ±2 kJ/mol)

COCC[SiH3] + bromine (BrBr) → COCBr + [SiH3]CBr; broken C-C in COCC[SiH3] 352.1, Br-Br in bromine (BrBr) 192.5; formed C-Br in COCBr 290.0, C-Br in [SiH3]CBr 282.0; ΔH 544.6 - 572.0 = -27.4 kJ/mol

COOCCC(=O)OC + hydrogen peroxide (OO) → methyl hydroperoxide (COO) + COOCCC(=O)O; broken O-C in COOCCC(=O)OC 422.3, O-O in hydrogen peroxide (OO) 209.5; formed O-O in methyl hydroperoxide (COO) 184.3, C-O in COOCCC(=O)O 459.0; ΔH 631.8 - 643.3 = -11.5 kJ/mol

COOCCC(C)(C)C + hydrogen ([H][H]) → COOCCC(C)C + methane (C); broken C-C in COOCCC(C)(C)C 359.7, H-H in hydrogen ([H][H]) 435.4; formed C-H in COOCCC(C)C 403.7, C-H in methane (C) 438.0; ΔH 795.1 - 841.7 = -46.6 kJ/mol